Bonds broken and formed (calculated, isolated molecules, 298.15 K, bond dissociation enthalpies in kJ/mol, from a machine-learned potential, ±2 kJ/mol):

CC(=O)CC1OC1C#N + chloromethane (CCl) -> acetonitrile (CC#N) + CC(=O)CC1OC1Cl: ΔH -25.9 kJ/mol
  broken: C-C in CC(=O)CC1OC1C#N 512.1, C-Cl in chloromethane (CCl) 349.7
  formed: C-C in acetonitrile (CC#N) 511.7, C-Cl in CC(=O)CC1OC1Cl 376.0